Geometry, calculated (isolated molecules, Å, at the energy minimum)

40
C13H19ClN4O2S
Cl -4.934 0.829 -1.015
H -2.335 3.431 -1.022
H 0.654 -2.225 1.633
O 2.245 0.671 2.121
H -3.876 3.399 -0.184
C -1.636 -0.170 -0.198
H 1.620 -1.555 -0.552
H -3.148 1.497 1.190
H 4.865 0.171 2.154
C -3.613 1.881 -1.651
N 3.415 -2.752 1.348
C 3.556 -1.505 1.788
C -3.062 2.767 -0.543
H -0.555 1.700 -0.401
O 1.820 -1.228 3.677
C -1.208 1.193 0.319
N 4.479 -3.419 0.924
H -2.080 2.875 1.331
H -0.613 1.051 1.224
H -2.966 0.766 -3.364
H -1.720 1.710 -2.572
C -2.097 -0.212 -1.682
H 1.197 0.106 -0.106
H -2.848 -0.993 -1.794
C -2.570 1.046 -2.386
H -0.649 -1.547 -2.816
N 5.679 -2.871 0.943
N 0.883 -1.263 1.414
H 6.846 -1.239 1.351
H -0.035 0.056 -2.368
C -2.403 2.086 0.650
H -0.802 -2.172 -0.427
H -2.357 -0.592 0.503
C 5.833 -1.614 1.377
C -0.703 -0.756 -2.071
S 2.059 -0.721 2.370
C -0.487 -1.139 -0.594
C 0.893 -0.936 -0.017
H -4.115 2.523 -2.372
C 4.771 -0.850 1.818
SMILES: O=S(=O)(NC[C@@H]1C[C@@H]2C[C@@H](Cl)CCC[C@H]12)c1ccnnn1

40
C13H19ClN4O2S
H -1.029 -2.844 1.640
H -0.197 -2.257 -1.080
H -0.086 -0.169 2.766
H 2.540 3.095 -1.240
N -3.393 1.565 -1.750
H 3.576 0.752 -0.638
Cl 2.151 4.334 1.135
C 0.826 -0.665 2.429
N -2.161 1.114 -1.887
C 0.952 -0.203 0.338
C 1.627 1.791 1.846
H -5.354 1.174 -1.315
C -2.845 -1.014 -1.365
H 2.886 1.044 -2.210
H 1.289 -1.178 3.268
C 1.694 0.301 1.591
C 2.412 2.580 0.809
H 2.293 -1.170 -1.040
H 0.979 -0.280 -1.804
C 2.633 0.950 -1.154
H 3.481 2.430 0.962
C -0.808 -2.053 0.926
S -2.330 -2.715 -1.144
H -4.928 -1.317 -0.894
C 1.698 -0.254 -0.981
C 2.083 2.296 -0.656
H 0.050 0.407 0.227
O -2.143 -3.254 -2.446
C 0.566 -1.471 1.137
O -3.258 -3.267 -0.214
H 1.328 -2.244 1.009
N -0.888 -2.617 -0.433
H 2.729 -0.052 1.583
H 0.582 2.110 1.809
H 2.006 2.040 2.839
N -1.877 -0.167 -1.704
C -4.157 -0.622 -1.190
H -1.554 -1.262 1.061
H 1.005 2.371 -0.819
C -4.377 0.723 -1.412
SMILES: O=S(=O)(NC[C@@H]1C[C@@H]2C[C@H](Cl)CCC[C@@H]12)c1ccnnn1

39
C16H22O
H -3.127 -2.451 -0.459
C 2.246 1.554 0.914
C -3.104 -1.499 0.069
C 1.427 4.204 1.161
H 3.207 4.488 2.339
C -1.803 0.198 1.296
H 3.922 2.130 2.110
H 2.594 0.537 0.819
C 2.608 3.789 1.774
H -2.152 1.019 0.670
C 0.155 -2.089 -2.804
C 0.659 3.308 0.436
C -0.508 -2.279 -1.449
H 0.164 -2.865 -0.816
H 2.067 -1.173 -3.484
H -3.535 -0.737 -0.583
H 0.943 -0.559 0.432
H -2.516 0.056 2.110
H -0.260 3.614 -0.044
C -1.141 -2.187 1.434
C 0.519 -0.216 -0.517
C -0.805 -0.940 -0.766
H -0.559 -1.675 -3.523
H -3.747 -1.593 0.945
C 1.062 1.976 0.311
C -1.689 -1.105 0.500
H 0.472 -3.053 -3.208
H -1.359 -0.312 -1.474
H -1.425 -2.857 -1.560
C 1.513 -0.376 -1.634
H -0.852 0.496 1.737
H -1.735 -2.216 2.348
C 1.335 -1.176 -2.685
H 2.381 0.270 -1.587
H -1.182 -3.176 0.980
O 0.225 1.184 -0.409
C 3.007 2.468 1.644
H 1.102 5.231 1.250
H -0.108 -1.987 1.723
SMILES: CC(C)(C)[C@@H]1CCC=C[C@H]1Oc1ccccc1

28
C11H15NS
H -1.303 2.274 -2.265
H 2.765 1.513 -0.670
H -3.246 1.442 -0.890
H 2.267 -1.954 -1.840
H -2.637 -0.264 -1.097
C -0.298 0.059 0.247
C -0.789 -0.493 1.511
C -1.242 1.279 -1.849
C -0.888 -1.530 3.602
C 2.627 -0.931 -1.770
S -2.475 -0.477 1.902
H 1.119 1.988 -1.133
C 1.953 1.345 -1.390
H 3.455 -0.895 -1.048
H 3.012 -0.637 -2.745
H 1.003 -1.143 2.520
C -2.400 0.787 -1.037
H -0.708 0.559 -2.450
C -1.095 1.157 -0.360
H -1.129 2.081 0.206
C 0.813 -0.494 -0.294
H 2.309 1.618 -2.382
H -0.506 -2.008 4.491
N 1.537 -0.049 -1.399
C -0.075 -1.078 2.530
H 1.184 -1.411 0.155
C -2.212 -1.264 3.399
H -3.041 -1.473 4.054
SMILES: CN(C)/C=C(/c1cccs1)C1CC1

30
C10H18O2
C 2.138 -1.221 -0.295
H -2.277 1.378 -0.473
H 2.607 0.550 1.621
C 0.414 1.228 -0.773
H -0.395 1.902 -1.047
C -0.111 -0.099 -0.221
C -3.273 0.935 1.379
H 0.702 -1.377 1.302
H 2.253 2.173 -0.078
O 0.540 -1.540 -2.079
O -1.158 0.110 0.729
C 1.525 -2.187 -1.289
H 0.980 1.023 -1.681
C -0.544 -1.103 -1.286
C 1.067 -0.616 0.609
H 2.266 -2.571 -1.987
H -4.252 1.260 1.030
H -2.809 1.752 1.930
C 1.560 0.640 1.332
H -3.406 0.095 2.057
H 2.657 -0.433 -0.846
H -2.882 -0.276 -0.352
H 2.885 -1.734 0.314
C -2.406 0.534 0.210
H -1.018 -1.957 -0.784
H 1.070 -3.037 -0.764
H 0.838 2.637 0.840
H 0.977 0.794 2.238
H -1.263 -0.663 -1.976
C 1.318 1.800 0.338
SMILES: CCO[C@@]12CCC[C@@H]1CCOC2

30
C10H18O2
H 0.937 1.668 -3.110
C 0.436 0.852 -2.596
C -1.172 0.180 -0.859
H 1.836 -1.509 -0.819
C -0.024 -0.559 -0.174
H -0.203 2.092 -0.952
H -1.898 -0.641 2.186
H -3.187 0.520 -0.091
H -0.030 0.203 -3.350
O 0.546 0.383 0.734
H -2.902 -1.536 1.064
C -2.171 0.382 0.276
H -1.423 1.857 -2.213
O 1.465 0.126 -1.936
H -0.160 -2.064 1.407
H 2.998 0.722 2.936
C 2.046 0.959 2.461
H 1.742 -1.022 1.677
H 2.086 1.985 2.098
H 1.256 0.888 3.206
C -0.765 -1.637 0.608
H 2.580 0.080 0.572
H -1.045 -2.450 -0.065
C -0.636 1.365 -1.638
H 0.462 -1.688 -1.922
H -1.604 -0.533 -1.572
H -1.898 1.263 0.854
C -2.021 -0.900 1.137
C 0.969 -0.998 -1.234
C 1.781 0.012 1.316
SMILES: CCO[C@@]12CCC[C@H]1CCOC2